Computed tautomers (gas phase, 298.15 K, from a machine-learned potential, ±0.5 kcal/mol)

tautomer A: tautomer B | ΔH (A to B) (kcal/mol) | ΔG (A to B) (kcal/mol) | B at equilibrium (%)
OC=CC=C=Cc1ccncc1: O=CCC=C=Cc1ccncc1 | -2.9 | -3.5 | >99
CCN1CCC(N)C=C1O: CCN1CCC(N)CC1=O | -24.0 | -23.8 | >99